**Proton affinities of Fc1cccc2ccc(S)cc12, computed (isolated molecules, 298.15 K, from a machine-learned potential, ±0.02 eV)**

| ion formed | atom | proton affinity (eV) |
| --- | --- | --- |
| Fc1cccc2ccc([SH2+])cc12 | S | 8.195 |